Bonds broken and formed (computed, isolated molecules, 298.15 K, bond dissociation enthalpies in kcal/mol, from a machine-learned potential, ±0.7 kcal/mol)

N#Cc1ccc(C2COC(=O)C2[N+](=O)[O-])cc1 + N → N#Cc1ccc(N)cc1 + O=C1OCCC1[N+](=O)[O-]
Broken: C-C in N#Cc1ccc(C2COC(=O)C2[N+](=O)[O-])cc1 100.8, N-H in N 107.2
Formed: C-N in N#Cc1ccc(N)cc1 106.1, C-H in O=C1OCCC1[N+](=O)[O-] 99.4
ΔH = 208.0 - 205.5 = 2.5 kcal/mol